## Calculated bond strengths of C#CCNC(=O)OCC(F)(F)F (isolated molecules, 298.15 K, ±2 kJ/mol)

bond: radicals formed | bond dissociation enthalpy (kJ/mol)
- C-H: C#C[CH]NC(=O)OCC(F)(F)F + hydrogen atom, [H] | 346
- C-N: C#C[CH2] + [NH]C(=O)OCC(F)(F)F | 350
- C-O: C#CCNC([O])=O + [CH2]C(F)(F)F | 370
- C-C: C#CCNC(=O)O[CH2] + F[C](F)F | 404
- C-O: C#CCN[C]=O + [O]CC(F)(F)F | 415
- C-H: C#CCNC(=O)O[CH]C(F)(F)F + hydrogen atom, [H] | 416
- C-N: C#CC[NH] + O=[C]OCC(F)(F)F | 431
- N-H: C#CC[N]C(=O)OCC(F)(F)F + hydrogen atom, [H] | 459
- C-C: [C]#C + [CH2]NC(=O)OCC(F)(F)F | 487
- C-F: C#CCNC(=O)OC[C](F)F + fluorine atom, [F] | 531
- C-H: [C]#CCNC(=O)OCC(F)(F)F + hydrogen atom, [H] | 558